## Geometry of c1ccc(On2cccc2)cc1, C10H9NO, computed (isolated molecules, Å, at the energy minimum)

Rotational constants (GHz): 2.682, 0.576, 0.529

21
c1ccc(On2cccc2)cc1 C10H9NO
H 2.787 0.104 -3.274
H 2.027 2.410 0.252
H 0.151 0.914 0.839
C -1.843 -0.905 2.606
C 1.788 1.579 -0.397
C 2.215 0.285 -2.376
H 3.352 2.016 -1.799
C -2.737 -0.077 1.877
H -3.568 0.480 2.271
O -0.597 -1.226 -0.666
H -2.757 0.340 -0.334
N -1.294 -0.965 0.484
C 2.532 1.359 -1.548
C 0.434 -0.320 -0.898
H -0.110 -2.109 1.827
C -0.944 -1.442 1.713
C 0.728 0.741 -0.057
C -2.367 -0.125 0.552
H -1.861 -1.099 3.664
H 0.900 -1.401 -2.682
C 1.163 -0.561 -2.056